Bonds broken and formed (calculated, gas phase, 298.15 K, bond dissociation enthalpies in kcal/mol, ±0.5 kcal/mol)

Cc1cocc1O + S → CS + Oc1ccoc1
Broken: C-C in Cc1cocc1O 111.4, S-H in S 90.9
Formed: C-S in CS 74.4, C-H in Oc1ccoc1 120.5
ΔH = 202.3 - 194.9 = 7.4 kcal/mol

C=CCN=CC + OO → C=C(O)CN=CC + O
Broken: C-H in C=CCN=CC 108.7, O-O in OO 50.1
Formed: C-O in C=C(O)CN=CC 110.1, H-O in O 118.6
ΔH = 158.8 - 228.7 = -69.9 kcal/mol

N#CCC(O)CO + O → N#CC(O)C(O)CO + [H][H]
Broken: C-H in N#CCC(O)CO 95.5, O-H in O 118.6
Formed: C-O in N#CC(O)C(O)CO 88.3, H-H in [H][H] 104.1
ΔH = 214.1 - 192.4 = 21.7 kcal/mol